Tautomeric equilibria, computed (isolated molecules, 298.15 K, ±0.5 kcal/mol):

tautomer A: tautomer B, ΔH (A to B) (kcal/mol), ΔG (A to B) (kcal/mol)
- CC(C)CC=CC(=O)CC(=O)O: CC(C)C=CCC(=O)CC(=O)O, 2.5, 2.5
- CC(C)CC=CC(=O)CC(=O)O: CC(C)C=CCC(O)=CC(=O)O, -0.2, 0.6
- CC(C)CC=CC(=O)CC(=O)O: CC(C)CC=CC(O)=CC(=O)O, -3.7, -2.7